## Calculated reaction enthalpies from bond strengths (isolated molecules, 298.15 K, bond dissociation enthalpies in kcal/mol, ±0.6 kcal/mol)

COC(=O)COC(=O)C(O)C1CC1 + hydrogen peroxide, OO -> COC(=O)COC(=O)C(O)O + hydroxycyclopropane, OC1CC1: ΔH -51.9 kcal/mol
  broken: C-C in COC(=O)COC(=O)C(O)C1CC1 85.2, O-O in hydrogen peroxide, OO 50.1
  formed: C-O in COC(=O)COC(=O)C(O)O 84.5, C-O in hydroxycyclopropane, OC1CC1 102.7

O=[N+]([O-])c1cccc(NCC(F)(F)F)c1 + methane, C -> CNCC(F)(F)F + nitrobenzene, O=[N+]([O-])c1ccccc1: ΔH 9.9 kcal/mol
  broken: N-C in O=[N+]([O-])c1cccc(NCC(F)(F)F)c1 101.7, C-H in methane, C 104.7
  formed: N-C in CNCC(F)(F)F 83.0, C-H in nitrobenzene, O=[N+]([O-])c1ccccc1 113.5

COC(=O)c1cccc(C(=O)OCN)c1 + hydrogen sulfide, S -> methanethiol, CS + NCOC(=O)c1cccc(C(=O)O)c1: ΔH -3.9 kcal/mol
  broken: C-O in COC(=O)c1cccc(C(=O)OCN)c1 88.0, S-H in hydrogen sulfide, S 90.9
  formed: C-S in methanethiol, CS 74.4, O-H in NCOC(=O)c1cccc(C(=O)O)c1 108.4